Enthalpies of isomers (calculated, isolated molecules, 298.15 K, from a machine-learned potential, ±0.3 kcal/mol)

C10H18F3NOSi:

isomer,enthalpy above the lowest of these (kcal/mol)
C[Si](C)(COC(F)(F)F)N1CC[C@@H]2CC[C@H]21,24.0
C[Si](C)(COC(F)(F)F)N1CC[C@@H]2CC[C@@H]21,0.0

C6H8O2:

isomer,enthalpy above the lowest of these (kcal/mol)
C#C[C@@H](O)/C=C/CO,54.4
O=CCC=C=CCO,40.3
C=C/C(O)=C/C(C)=O,0.0

C11H18F5N3O2:

isomer,enthalpy above the lowest of these (kcal/mol)
CC(C)(C)[C@@H](C(=O)N[C@H]1CCNN1)C(F)(F)OC(F)(F)F,0.0
CC(C)(C)[C@@H](C(=O)N[C@@H]1CCNN1)C(F)(F)OC(F)(F)F,0.0

C10H13N:

isomer,enthalpy above the lowest of these (kcal/mol)
C=Cc1ccc(C(C)C)nc1,0.0
C=Cc1cccc(NCC)c1,3.5
C=CCc1ccc(C2CC2)[nH]1,27.0
C#C/C=C/C=C/C=C/N(C)C,67.5